Geometry (computed, gas phase, Å, at the energy minimum):

29
C12H13ClO3
C -3.727 0.317 -1.009
H 2.145 -2.306 2.382
O 1.835 -1.286 0.608
H 0.351 -0.619 -1.220
C 0.545 -1.060 0.912
C 2.677 -1.629 1.717
H 2.249 0.189 2.767
C -2.401 -0.011 -1.303
H -5.633 0.972 -1.769
O 3.986 0.345 1.657
O 0.087 -1.158 2.025
Cl -5.245 1.277 -4.566
C -1.518 -0.412 -0.209
H -1.970 -0.493 0.773
H -2.522 0.508 -4.667
H -0.961 -0.193 -2.897
C -4.611 0.716 -2.003
H -4.069 0.262 0.016
H 4.880 1.391 3.208
C -1.978 0.062 -2.635
C 3.121 -0.405 2.475
H 4.997 2.091 1.579
H 3.464 2.175 2.474
C -0.208 -0.679 -0.298
H 3.536 -2.126 1.275
C -2.848 0.454 -3.639
H 3.635 -0.724 3.391
C 4.346 1.562 2.268
C -4.161 0.782 -3.313

Structure: COCCOC(=O)/C=C/c1ccc(Cl)cc1